# Bond lengths and angles (computed, gas phase, atoms numbered as in the SMILES, hydrogens last)

## COC[SiH2]CNC(C)=O

bond	length (Å)
C1-O2	1.413
O2-C3	1.425
C3-Si4	1.886
Si4-C5	1.874
C5-N6	1.451
N6-C7	1.357
C7-C8	1.510
C7=O9	1.219

angle	value (degrees)
C1-O2-C3	111.8
O2-C3-Si4	108.2
C3-Si4-C5	109.4
Si4-C5-N6	111.2
C5-N6-C7	121.2
N6-C7-C8	115.2
N6-C7-O9	122.6
C8-C7-O9	122.2

## COC[SiH2]S(C)(=O)=O

bond	length (Å)
C1-O2	1.414
O2-C3	1.417
C3-Si4	1.872
Si4-S5	2.206
S5-C6	1.771
S5=O7	1.444
S5=O8	1.446

angle	value (degrees)
C1-O2-C3	111.6
O2-C3-Si4	107.3
C3-Si4-S5	106.8
Si4-S5-C6	107.1
Si4-S5-O7	108.4
Si4-S5-O8	106.2
C6-S5-O7	107.6
C6-S5-O8	107.4
O7-S5-O8	119.6